## Calculated bond lengths and angles (isolated molecules, atoms numbered as in the SMILES, hydrogens last)

### COC(=O)C[C@@H](Br)OC(C)=O

bond: length (Å)
C1-O2: 1.434
O2-C3: 1.338
C3=O4: 1.204
C3-C5: 1.510
C5-C6: 1.506
C6-Br7: 1.956
C6-O8: 1.400
O8-C9: 1.368
C9-C10: 1.495
C9=O11: 1.197

angle: value (degrees)
C1-O2-C3: 114.4
O2-C3-O4: 124.1
O2-C3-C5: 110.8
O4-C3-C5: 125.1
C3-C5-C6: 110.6
C5-C6-Br7: 109.3
C5-C6-O8: 108.0
Br7-C6-O8: 109.9
C6-O8-C9: 115.8
O8-C9-C10: 110.1
O8-C9-O11: 123.1
C10-C9-O11: 126.8

### COC(=O)C[C@@H](C#N)OC(C)=O

bond: length (Å)
C1-O2: 1.435
O2-C3: 1.336
C3=O4: 1.204
C3-C5: 1.509
C5-C6: 1.515
C6-C7: 1.472
C7#N8: 1.156
C6-O9: 1.426
O9-C10: 1.363
C10-C11: 1.495
C10=O12: 1.199

angle: value (degrees)
C1-O2-C3: 114.4
O2-C3-O4: 124.3
O2-C3-C5: 111.0
O4-C3-C5: 124.7
C3-C5-C6: 110.3
C5-C6-C7: 110.8
C5-C6-O9: 106.9
C7-C6-O9: 110.0
C6-C7-N8: 178.0
C6-O9-C10: 114.8
O9-C10-C11: 110.5
O9-C10-O12: 122.7
C11-C10-O12: 126.8

### COC(=O)C[C@@H](CC(C)=O)OC(C)=O

bond: length (Å)
C1-O2: 1.432
O2-C3: 1.341
C3=O4: 1.208
C3-C5: 1.503
C5-C6: 1.528
C6-C7: 1.515
C7-C8: 1.513
C8-C9: 1.503
C8=O10: 1.212
C6-O11: 1.443
O11-C12: 1.350
C12-C13: 1.499
C12=O14: 1.203

angle: value (degrees)
C1-O2-C3: 114.5
O2-C3-O4: 123.2
O2-C3-C5: 112.2
O4-C3-C5: 124.6
C3-C5-C6: 111.5
C5-C6-C7: 114.6
C5-C6-O11: 109.6
C7-C6-O11: 104.8
C6-C7-C8: 113.6
C7-C8-C9: 115.8
C7-C8-O10: 121.8
C9-C8-O10: 122.4
C6-O11-C12: 116.2
O11-C12-C13: 110.6

### COC(=O)C[C@@H]([SiH3])OC(C)=O

bond: length (Å)
C1-O2: 1.433
O2-C3: 1.341
C3=O4: 1.203
C3-C5: 1.510
C5-C6: 1.513
C6-Si7: 1.892
C6-O8: 1.450
O8-C9: 1.349
C9-C10: 1.499
C9=O11: 1.203

angle: value (degrees)
C1-O2-C3: 114.4
O2-C3-O4: 123.8
O2-C3-C5: 110.9
O4-C3-C5: 125.3
C3-C5-C6: 111.9
C5-C6-Si7: 113.1
C5-C6-O8: 105.8
Si7-C6-O8: 109.4
C6-O8-C9: 115.8
O8-C9-C10: 110.7
O8-C9-O11: 123.6
C10-C9-O11: 125.7

### CO[C@@H](CCc1ccccc1)OC(C)=O

bond: length (Å)
C1-O2: 1.418
O2-C3: 1.382
C3-C4: 1.512
C4-C5: 1.530
C5-C6: 1.509
C6:C7: 1.396
C7:C8: 1.391
C8:C9: 1.391
C9:C10: 1.391
C10:C11: 1.391
C3-O12: 1.445
O12-C13: 1.346
C13-C14: 1.497
C13=O15: 1.206
C11:C6: 1.394

angle: value (degrees)
C1-O2-C3: 113.1
O2-C3-C4: 109.1
O2-C3-O12: 106.6
C4-C3-O12: 111.3
C3-C4-C5: 114.3
C4-C5-C6: 114.9
C5-C6-C7: 120.7
C5-C6-C11: 120.9
C7-C6-C11: 118.3
C6-C7-C8: 121.0
C7-C8-C9: 120.1
C8-C9-C10: 119.4
C9-C10-C11: 120.2
C10-C11-C6: 121.0

### CO[C@@H](CN(C)C)OC(C)=O

bond: length (Å)
C1-O2: 1.417
O2-C3: 1.381
C3-C4: 1.514
C4-N5: 1.450
N5-C6: 1.454
N5-C7: 1.452
C3-O8: 1.437
O8-C9: 1.348
C9-C10: 1.498
C9=O11: 1.205

angle: value (degrees)
C1-O2-C3: 113.0
O2-C3-C4: 107.5
O2-C3-O8: 108.5
C4-C3-O8: 108.4
C3-C4-N5: 112.4
C4-N5-C6: 111.6
C4-N5-C7: 110.2
C6-N5-C7: 110.0
C3-O8-C9: 117.3
O8-C9-C10: 110.4
O8-C9-O11: 124.5
C10-C9-O11: 125.1